# Enthalpies of homolysis, calculated (isolated molecules, 298.15 K, some bonds left out, from a machine-learned potential, ±0.5 kcal/mol)

## C#CC1CCC(=O)C(Br)C1

bond	radicals formed	enthalpy of homolysis (kcal/mol)
C-C	[C]#C + O=C1CC[CH]CC1Br	124.3
C-Br	C#CC1C[CH]C(=O)CC1 + [Br] (bromine atom)	61.4
C-H	[C]#CC1CCC(=O)C(Br)C1 + [H] (hydrogen atom)	133.5
C-H	C#C[C]1CCC(=O)C(Br)C1 + [H] (hydrogen atom)	88.0
C-H	C#CC1[CH]CC(=O)C(Br)C1 + [H] (hydrogen atom)	99.9
C-H	C#CC1C[CH]C(=O)C(Br)C1 + [H] (hydrogen atom)	92.1
C-H	C#CC1CCC(=O)[C](Br)C1 + [H] (hydrogen atom)	89.6
C-H	C#CC1[CH]C(Br)C(=O)CC1 + [H] (hydrogen atom)	96.4

## C=CC(F)OC(=O)CC1CO1

bond	radicals formed	enthalpy of homolysis (kcal/mol)
C-C	[CH]=C (vinyl radical) + O=C(CC1CO1)O[CH]F	104.3
C-F	C=C[CH]OC(=O)CC1CO1 + [F] (fluorine atom)	101.3
C-O	C=C[CH]F + [O]C(=O)CC1CO1	79.7
C-O	C=CC([O])F + O=[C]CC1CO1	96.6
C-C	C=CC(F)O[C]=O + [CH2]C1CO1	90.9
C-C	[CH2]C(=O)OC(F)C=C + [CH]1CO1	91.7
C-H	[CH]=CC(F)OC(=O)CC1CO1 + [H] (hydrogen atom)	112.0
C-H	C=[C]C(F)OC(=O)CC1CO1 + [H] (hydrogen atom)	111.8
C-H	C=C[C](F)OC(=O)CC1CO1 + [H] (hydrogen atom)	90.1
C-H	C=CC(F)OC(=O)[CH]C1CO1 + [H] (hydrogen atom)	92.6
C-H	C=CC(F)OC(=O)C[C]1CO1 + [H] (hydrogen atom)	103.9
C-H	C=CC(F)OC(=O)CC1[CH]O1 + [H] (hydrogen atom)	103.7

## COC(=S)CC#N

bond	radicals formed	enthalpy of homolysis (kcal/mol)
C-O	[CH3] (methyl radical) + N#CCC([O])=S	63.3
C-O	C[O] (methoxy radical) + N#CC[C]=S	97.1
C-C	CO[C]=S + [CH2]C#N	79.4
C-C	[CH2]C(=S)OC + [C]#N	106.4
C-H	[CH2]OC(=S)CC#N + [H] (hydrogen atom)	99.9
C-H	COC(=S)[CH]C#N + [H] (hydrogen atom)	85.1

## CC(=O)OC=CO[Si](C)(C)C

bond	radicals formed	enthalpy of homolysis (kcal/mol)
C-C	[CH3] (methyl radical) + C[Si](C)(C)OC=CO[C]=O	95.8
C-O	C[C]=O (acetyl radical) + C[Si](C)(C)OC=C[O]	65.3
C-O	CC([O])=O + [CH]=CO[Si](C)(C)C	99.3
C-O	[CH]=COC(C)=O + C[Si](C)(C)[O]	111.1
O-Si	CC(=O)OC=C[O] + C[Si](C)C	95.1
C-Si	CC(=O)OC=CO[Si](C)C + [CH3] (methyl radical)	94.1
C-H	[CH2]C(=O)OC=CO[Si](C)(C)C + [H] (hydrogen atom)	98.3
C-H	CC(=O)O[C]=CO[Si](C)(C)C + [H] (hydrogen atom)	114.3
C-H	CC(=O)OC=[C]O[Si](C)(C)C + [H] (hydrogen atom)	108.6
C-H	[CH2][Si](C)(C)OC=COC(C)=O + [H] (hydrogen atom)	101.7

## COC(=O)C(O)C(=O)CNC(C)=O

bond	radicals formed	enthalpy of homolysis (kcal/mol)
C-O	[CH3] (methyl radical) + CC(=O)NCC(=O)C(O)C([O])=O	88.6
C-O	C[O] (methoxy radical) + CC(=O)NCC(=O)C(O)[C]=O	99.8
C-C	CO[C]=O + CC(=O)NCC(=O)[CH]O	71.5
C-O	COC(=O)[CH]C(=O)CNC(C)=O + [OH] (hydroxyl radical)	86.6
C-C	COC(=O)[CH]O + CC(=O)NC[C]=O	68.5
C-C	COC(=O)C(O)[C]=O + [CH2]NC(C)=O	79.6
C-N	[CH2]C(=O)C(O)C(=O)OC + CC([NH])=O	89.5
C-N	COC(=O)C(O)C(=O)C[NH] + C[C]=O (acetyl radical)	96.8
C-C	COC(=O)C(O)C(=O)CN[C]=O + [CH3] (methyl radical)	88.9
C-H	[CH2]OC(=O)C(O)C(=O)CNC(C)=O + [H] (hydrogen atom)	99.7
C-H	COC(=O)[C](O)C(=O)CNC(C)=O + [H] (hydrogen atom)	78.2
O-H	COC(=O)C([O])C(=O)CNC(C)=O + [H] (hydrogen atom)	109.0
C-H	COC(=O)C(O)C(=O)[CH]NC(C)=O + [H] (hydrogen atom)	80.1
C-H	[CH2]C(=O)NCC(=O)C(O)C(=O)OC + [H] (hydrogen atom)	98.3

## NC(S)C(=O)OCc1ccccc1

bond	radicals formed	enthalpy of homolysis (kcal/mol)
C-N	[NH2] (amino radical) + O=C([CH]S)OCc1ccccc1	72.9
C-S	N[CH]C(=O)OCc1ccccc1 + [SH] (sulfanyl radical)	56.3
C-C	N[CH]S + O=[C]OCc1ccccc1	83.1
C-O	NC(S)[C]=O + [O]Cc1ccccc1	101.5
C-C	[CH2]OC(=O)C(N)S + [c]1ccccc1 (phenyl radical)	103.5
N-H	[NH]C(S)C(=O)OCc1ccccc1 + [H] (hydrogen atom)	101.8
C-H	N[C](S)C(=O)OCc1ccccc1 + [H] (hydrogen atom)	79.6
S-H	NC([S])C(=O)OCc1ccccc1 + [H] (hydrogen atom)	88.6
C-H	NC(S)C(=O)O[CH]c1ccccc1 + [H] (hydrogen atom)	89.1
C-H	NC(S)C(=O)OCc1[c]cccc1 + [H] (hydrogen atom)	113.0
C-H	NC(S)C(=O)OCc1c[c]ccc1 + [H] (hydrogen atom)	112.8
C-H	NC(S)C(=O)OCc1cc[c]cc1 + [H] (hydrogen atom)	112.8

## NC(=O)CC(=O)OO

bond	radicals formed	enthalpy of homolysis (kcal/mol)
C-N	[NH2] (amino radical) + O=[C]CC(=O)OO	102.1
C-C	N[C]=O + [CH2]C(=O)OO	83.1
C-O	NC(=O)C[C]=O + [O]O	82.6
O-O	NC(=O)CC([O])=O + [OH] (hydroxyl radical)	47.1
N-H	[NH]C(=O)CC(=O)OO + [H] (hydrogen atom)	114.9
C-H	NC(=O)[CH]C(=O)OO + [H] (hydrogen atom)	93.4
O-H	NC(=O)CC(=O)O[O] + [H] (hydrogen atom)	98.0

## CSN1CC(c2ccccc2)CC1=O

bond	radicals formed	enthalpy of homolysis (kcal/mol)
C-S	[CH3] (methyl radical) + O=C1CC(c2ccccc2)CN1[S]	64.3
N-S	C[S] + O=C1CC(c2ccccc2)C[N]1	72.3
C-C	CSN1C[CH]CC1=O + [c]1ccccc1 (phenyl radical)	100.8
C-H	[CH2]SN1CC(c2ccccc2)CC1=O + [H] (hydrogen atom)	95.4
C-H	CSN1[CH]C(c2ccccc2)CC1=O + [H] (hydrogen atom)	93.8
C-H	CSN1C[C](c2ccccc2)CC1=O + [H] (hydrogen atom)	85.0
C-H	CSN1CC(c2[c]cccc2)CC1=O + [H] (hydrogen atom)	111.8
C-H	CSN1CC(c2c[c]ccc2)CC1=O + [H] (hydrogen atom)	112.7
C-H	CSN1CC(c2cc[c]cc2)CC1=O + [H] (hydrogen atom)	113.1
C-H	CSN1CC(c2ccccc2)[CH]C1=O + [H] (hydrogen atom)	94.9